Enthalpies of isomers of C9H8O2 (computed, isolated molecules, 298.15 K, ±0.2 kcal/mol)

isomer               relative enthalpy (kcal/mol)
C#CC/C(O)=C/c1ccco1  0.0
C#CC/C(O)=C\c1ccco1  4.7